**Computed reaction energies (gas phase, 298.15 K, ±2 to 5 kJ/mol)**

reaction: heat of reaction (kJ/mol); Gibbs energy of reaction (kJ/mol)
- O=Cc1nc(Cl)c[nH]1 + [H][H] (hydrogen) ⇌ OCc1nc(Cl)c[nH]1: -62; -29
- O=[N+]([O-])c1[nH]c(CO)nc1Cl + O (water) ⇌ OCc1nc(Cl)c[nH]1 + O[N+](=O)[O-] (nitric acid): 109; 103
- OCc1nc(Cl)c(Cl)[nH]1 + Cl (hydrogen chloride) ⇌ OCc1nc(Cl)c[nH]1 + ClCl (chlorine): 105; 104
- CO (methanol) + Cc1nc(Cl)c[nH]1 ⇌ OCc1nc(Cl)c[nH]1 + C (methane): -21; -11
- OC(Cl)c1nc(Cl)c[nH]1 + Cl (hydrogen chloride) ⇌ OCc1nc(Cl)c[nH]1 + ClCl (chlorine): 136; 131
- CC(=NO)c1cnc(S(C)(=O)=O)nc1 + O (water) ⇌ CC(=O)c1cnc(S(C)(=O)=O)nc1 + NO (hydroxylamine): 49; 43
- CC(=O)c1cnc(S(C)(=O)=O)nc1Cl + Cl (hydrogen chloride) ⇌ CC(=O)c1cnc(S(C)(=O)=O)nc1 + ClCl (chlorine): 111; 108
- CN=C(C)c1cnc(S(C)(=O)=O)nc1 + O (water) ⇌ CC(=O)c1cnc(S(C)(=O)=O)nc1 + CN (methylamine): 9; 4
- CC(O)(C#N)c1cnc(S(C)(=O)=O)nc1 ⇌ CC(=O)c1cnc(S(C)(=O)=O)nc1 + C#N (hydrogen cyanide): 28; -20
- CC(=O)c1cnc(S(C)(=O)=O)nc1[N+](=O)[O-] + O (water) ⇌ CC(=O)c1cnc(S(C)(=O)=O)nc1 + O[N+](=O)[O-] (nitric acid): 84; 78
- CC (ethane) + CS(=O)(=O)c1ncc(C=O)cn1 ⇌ CC(=O)c1cnc(S(C)(=O)=O)nc1 + C (methane): -43; -39
- CC(=O)c1cnc(S(=O)(=O)CCl)nc1 + Cl (hydrogen chloride) ⇌ CC(=O)c1cnc(S(C)(=O)=O)nc1 + ClCl (chlorine): 94; 90
- COC(C)(O)c1cnc(S(C)(=O)=O)nc1 ⇌ CC(=O)c1cnc(S(C)(=O)=O)nc1 + CO (methanol): 39; -17
- NC(=O)c1c(F)coc1Cl + Cl (hydrogen chloride) ⇌ NC(=O)c1cocc1F + ClCl (chlorine): 103; 100
- NC(=O)c1c(F)coc1[N+](=O)[O-] + O (water) ⇌ NC(=O)c1cocc1F + O[N+](=O)[O-] (nitric acid): 80; 72
- Cc1cocc1F + NC=O (formamide) ⇌ NC(=O)c1cocc1F + C (methane): -35; -25
- NC(=O)c1coc(Cl)c1F + Cl (hydrogen chloride) ⇌ NC(=O)c1cocc1F + ClCl (chlorine): 104; 102
- NC(=O)c1coc([N+](=O)[O-])c1F + O (water) ⇌ NC(=O)c1cocc1F + O[N+](=O)[O-] (nitric acid): 89; 84
- N (ammonia) + O=C(O)c1cocc1F ⇌ NC(=O)c1cocc1F + O (water): -13; -15
- C=CC(SC)C(O)OC ⇌ C=CC(C=O)SC + CO (methanol): 57; 1
- C=CC(C=NO)SC + O (water) ⇌ C=CC(C=O)SC + NO (hydroxylamine): 53; 47
- C=CCSC + CC=O (acetaldehyde) ⇌ C=CC(C=O)SC + C (methane): -11; -2
- CSC(C=O)C1CC=CCC1 ⇌ C=CC(C=O)SC + C=CC=C (1,3-butadiene): 171; 108
- CSC(C=O)CCBr ⇌ C=CC(C=O)SC + Br (hydrogen bromide): 74; 27
- C=CC(C=NC)SC + O (water) ⇌ C=CC(C=O)SC + CN (methylamine): 22; 17
- C=CC(C)SC + C=O (formaldehyde) ⇌ C=CC(C=O)SC + C (methane): -37; -33
- CSC(C=O)C(C)Br ⇌ C=CC(C=O)SC + Br (hydrogen bromide): 80; 34
- Clc1cccc(-c2nccc(Br)n2)c1 + Cl (hydrogen chloride) ⇌ Brc1ccnc(-c2ccccc2)n1 + ClCl (chlorine): 122; 119
- Clc1ccnc(-c2ccccc2)n1 + Br (hydrogen bromide) ⇌ Brc1ccnc(-c2ccccc2)n1 + Cl (hydrogen chloride): -2; -2
- O=[N+]([O-])c1ccc(-c2nccc(Br)n2)cc1 + O (water) ⇌ Brc1ccnc(-c2ccccc2)n1 + O[N+](=O)[O-] (nitric acid): 126; 120
- Clc1ccccc1-c1nccc(Br)n1 + Cl (hydrogen chloride) ⇌ Brc1ccnc(-c2ccccc2)n1 + ClCl (chlorine): 100; 97
- O=[N+]([O-])c1cccc(-c2nccc(Br)n2)c1 + O (water) ⇌ Brc1ccnc(-c2ccccc2)n1 + O[N+](=O)[O-] (nitric acid): 126; 119
- CC#Cc1cccs1 (2-propynylthiophene) + COc1ccc(C)cc1 ⇌ COc1ccc(CC#Cc2cccs2)cc1 + C (methane): -6; 11
- COc1ccc(C(Cl)C#Cc2cccs2)cc1 + Cl (hydrogen chloride) ⇌ COc1ccc(CC#Cc2cccs2)cc1 + ClCl (chlorine): 113; 111
- C#CCc1ccc(OC)cc1 + Cc1cccs1 (2-methylthiophene) ⇌ COc1ccc(CC#Cc2cccs2)cc1 + C (methane): -34; -21
- ClCOc1ccc(CC#Cc2cccs2)cc1 + Cl (hydrogen chloride) ⇌ COc1ccc(CC#Cc2cccs2)cc1 + ClCl (chlorine): 126; 122
- COc1ccc(CC#Cc2cccs2)c(Cl)c1 + Cl (hydrogen chloride) ⇌ COc1ccc(CC#Cc2cccs2)cc1 + ClCl (chlorine): 128; 125
- COc1ccc(CC#Cc2sccc2Cl)cc1 + Cl (hydrogen chloride) ⇌ COc1ccc(CC#Cc2cccs2)cc1 + ClCl (chlorine): 116; 112
- COc1ccc(CC#Cc2sccc2[N+](=O)[O-])cc1 + O (water) ⇌ COc1ccc(CC#Cc2cccs2)cc1 + O[N+](=O)[O-] (nitric acid): 119; 111
- COc1ccc(CC=Cc2cccs2)cc1 ⇌ COc1ccc(CC#Cc2cccs2)cc1 + [H][H] (hydrogen): 174; 135
- O=C(NCCc1ccccc1)c1cc(S)cc(Cl)c1 + Cl (hydrogen chloride) ⇌ O=C(NCCc1ccccc1)c1cccc(S)c1 + ClCl (chlorine): 121; 118
- O=C(NCCc1ccccc1)c1cccc(S)c1Cl + Cl (hydrogen chloride) ⇌ O=C(NCCc1ccccc1)c1cccc(S)c1 + ClCl (chlorine): 108; 105
- O=C(NCCc1ccccc1[N+](=O)[O-])c1cccc(S)c1 + O (water) ⇌ O=C(NCCc1ccccc1)c1cccc(S)c1 + O[N+](=O)[O-] (nitric acid): 121; 112
- O=C(NC(Cl)Cc1ccccc1)c1cccc(S)c1 + Cl (hydrogen chloride) ⇌ O=C(NCCc1ccccc1)c1cccc(S)c1 + ClCl (chlorine): 131; 128
- O=C(NCC(Cl)c1ccccc1)c1cccc(S)c1 + Cl (hydrogen chloride) ⇌ O=C(NCCc1ccccc1)c1cccc(S)c1 + ClCl (chlorine): 124; 121
- NCCc1ccccc1 + O=C(O)c1cccc(S)c1 ⇌ O=C(NCCc1ccccc1)c1cccc(S)c1 + O (water): -29; -17
- Cc1cccc(S)c1 + O=CNCCc1ccccc1 ⇌ O=C(NCCc1ccccc1)c1cccc(S)c1 + C (methane): -38; -19
- CCc1ccccc1 (ethylbenzene) + CNC(=O)c1cccc(S)c1 ⇌ O=C(NCCc1ccccc1)c1cccc(S)c1 + C (methane): -27; -9
- CNc1cccc(P(C)C)c1C(O)C#N ⇌ CNc1cccc(P(C)C)c1C=O + C#N (hydrogen cyanide): 29; -18
- C=O (formaldehyde) + CNc1cccc(P(C)C)c1C ⇌ CNc1cccc(P(C)C)c1C=O + C (methane): -70; -64
- CNc1cccc(P(C)CCl)c1C=O + Cl (hydrogen chloride) ⇌ CNc1cccc(P(C)C)c1C=O + ClCl (chlorine): 112; 108
- CNc1ccc([N+](=O)[O-])c(P(C)C)c1C=O + O (water) ⇌ CNc1cccc(P(C)C)c1C=O + O[N+](=O)[O-] (nitric acid): 101; 93
- CN=Cc1c(NC)cccc1P(C)C + O (water) ⇌ CNc1cccc(P(C)C)c1C=O + CN (methylamine): 21; 16
- CP(C)c1cccc(NCCl)c1C=O + Cl (hydrogen chloride) ⇌ CNc1cccc(P(C)C)c1C=O + ClCl (chlorine): 129; 125
- CNc1cccc(P(C)C)c1C(O)OC ⇌ CNc1cccc(P(C)C)c1C=O + CO (methanol): 24; -31
- CNc1cccc(P(C)C)c1CO ⇌ CNc1cccc(P(C)C)c1C=O + [H][H] (hydrogen): 48; 13